## Computed conformers of CS[C@H](C(N)=O)n1nnc(N)n1 (gas phase, atoms numbered as in the SMILES, hydrogens last, ±0.4 kJ/mol)

conformer: shape, energy above the lowest (kJ/mol)
1: C1-S2-C3-C4 -167°; S2-C3-C4-N5 -78°; C3-C4-N5-H17 -177°; S2-C3-N7-N8 -111°; N9-C10-N11-H19 154°; hydrogen bond N5-H···N12 2.14 Å, 0.0
2: C1-S2-C3-C4 -169°; S2-C3-C4-N5 -76°; C3-C4-N5-H17 -178°; S2-C3-N7-N8 -110°; N9-C10-N11-H19 -158°; hydrogen bond N5-H···N12 2.15 Å, 0.6
3: C1-S2-C3-C4 47°; S2-C3-C4-N5 -107°; C3-C4-N5-H17 179°; S2-C3-N7-N8 -109°; N9-C10-N11-H19 154°; hydrogen bond N5-H···N12 2.11 Å, 0.7
4: C1-S2-C3-C4 -73°; S2-C3-C4-N5 -93°; C3-C4-N5-H17 173°; S2-C3-N7-N8 -114°; N9-C10-N11-H19 154°; hydrogen bond N5-H···N12 2.13 Å, 1.1
5: C1-S2-C3-C4 53°; S2-C3-C4-N5 43°; C3-C4-N5-H17 180°; S2-C3-N7-N8 -120°; N9-C10-N11-H19 -24°, 2.5